Computed positions (bohr), relaxed molecules. Atoms in no particular order

Positions:
H1 -2.915 2.829 -1.476
C2 2.512 -1.311 1.741
H3 3.928 0.143 1.413
H4 4.042 -0.105 -2.963
H5 -1.370 -4.398 0.646
H6 -3.703 -2.126 -0.060
C7 -2.032 -2.500 1.072
H8 1.842 0.997 -5.231
C9 2.222 0.827 -3.222
O10 -0.426 1.824 1.386
H11 -2.508 -2.373 3.069
H12 -2.664 4.892 1.164
H13 2.193 -1.511 3.763
H14 2.276 2.706 -2.378
F15 3.412 -3.578 0.811
C16 -2.727 2.928 0.573
O17 0.225 -0.640 -2.203
H18 -4.354 2.014 1.450
C19 0.038 -0.625 0.442

Bonds of each atom but hydrogen, with their lengths:
C2: H3 2.056, H13 2.057, F15 2.610, C19 2.877
C7: H5 2.055, H6 2.053, H11 2.057, C19 2.863
C9: H4 2.061, H8 2.052, H14 2.061, O17 2.679
O10: C16 2.679, C19 2.665
F15: C2 2.610
C16: H1 2.060, O10 2.679, H12 2.052, H18 2.062
O17: C9 2.679, C19 2.652
C19: C2 2.877, C7 2.863, O10 2.665, O17 2.652

SMILES: COC(C)(CF)OC

Atoms in the order of the SMILES: C9, O17, C19, C7, C2, F15, O10, C16

---

Positions:
C1 -4.321 1.949 1.979
O2 6.132 -2.233 -6.128
C3 0.390 1.340 0.719
H4 -2.856 -0.990 -0.467
C5 -4.098 4.354 3.036
C6 2.216 -0.752 0.399
N7 -8.026 3.908 5.284
H8 7.342 -7.294 -5.470
H9 -2.497 5.554 2.620
H10 -6.754 -1.312 1.876
C11 -5.970 5.229 4.651
H12 -1.266 4.542 -1.409
H13 3.318 -0.005 -3.394
C14 -0.894 2.538 -1.489
C15 -8.234 1.610 4.266
H16 -0.507 1.808 -3.353
H17 -5.813 7.092 5.479
C18 3.494 -1.177 -1.735
C19 8.187 -5.822 -4.308
H20 2.498 -1.985 2.015
H21 5.525 -4.331 -0.597
N22 5.196 -3.160 -2.053
C23 -2.407 0.867 0.260
H24 9.958 -5.265 -5.185
H25 8.554 -6.576 -2.430
C26 -6.463 0.565 2.633
H27 -9.903 0.546 4.780
H28 0.753 2.572 2.313
C29 6.442 -3.571 -4.290

Bonds of each atom but hydrogen, with their lengths:
C1: C5 2.636, C23 2.791, C26 2.633
O2: C29 2.294
C3: C6 2.795, C14 2.821, C23 2.874, H28 2.047
C5: C1 2.636, H9 2.044, C11 2.623
C6: C3 2.795, C18 2.523, H20 2.052
N7: C11 2.524, C15 2.522
C11: C5 2.623, N7 2.524, H17 2.045
C14: C3 2.821, H12 2.040, H16 2.039, C23 2.853
C15: N7 2.522, C26 2.626, H27 2.045
C18: C6 2.523, H13 2.039, N22 2.633
C19: H8 2.057, H24 2.053, H25 2.057, C29 2.848
N22: C18 2.633, H21 1.897, C29 2.593
C23: C1 2.791, C3 2.874, H4 2.044, C14 2.853
C26: C1 2.633, H10 2.045, C15 2.626
C29: O2 2.294, C19 2.848, N22 2.593

Double bonds: O2=C29, C6=C18
Aromatic bonds: C1:C5, C1:C26, C5:C11, N7:C11, N7:C15, C15:C26

SMILES: CC(=O)N/C=C/[C@H]1C[C@@H]1c1ccncc1

Atoms in the order of the SMILES: C19, C29, O2, N22, C18, C6, C3, C14, C23, C1, C5, C11, N7, C15, C26

---

Positions:
C1 2.577 1.042 0.677
H2 -0.134 3.371 -2.926
H3 -0.389 -3.573 -2.893
C4 -0.769 1.510 -2.306
H5 -4.208 -0.775 2.741
O6 4.278 3.054 0.102
H7 2.190 -4.130 -0.874
H8 -3.423 3.159 0.418
H9 -4.611 -1.337 -0.506
C10 0.278 2.227 2.016
H11 0.026 1.502 3.927
H12 3.537 -0.351 1.867
H13 -0.115 -2.752 2.794
C14 -3.207 -0.885 0.940
C15 1.500 -0.184 -1.726
C16 0.581 -2.879 -1.207
C17 -1.213 -2.972 1.060
H18 5.710 2.347 -0.756
H19 -2.017 0.723 -3.746
H20 0.620 4.253 2.144
H21 -2.113 -4.822 1.180
C22 -2.006 1.670 0.303
H23 2.908 -0.193 -3.233

Bonds of each atom but hydrogen, with their lengths:
C1: O6 2.697, C10 2.912, H12 2.068, C15 2.905
C4: H2 2.062, C15 2.890, H19 2.062, C22 2.892
O6: C1 2.697, H18 1.813
C10: C1 2.912, H11 2.059, H20 2.059, C22 2.909
C14: H5 2.063, H9 2.066, C17 2.889, C22 2.894
C15: C1 2.905, C4 2.890, C16 2.894, H23 2.062
C16: H3 2.065, H7 2.065, C15 2.894, C17 2.892
C17: H13 2.064, C14 2.889, C16 2.892, H21 2.061
C22: C4 2.892, H8 2.059, C10 2.909, C14 2.894

SMILES: O[C@H]1C[C@@H]2CCC[C@H]1C2

Atoms in the order of the SMILES: O6, C1, C10, C22, C14, C17, C16, C15, C4